Bond strengths, computed (isolated molecules, 298.15 K, ±0.5 kcal/mol)

C=CCC(C)(N)C(C=C)C(=O)c1nnsc1C#N:

{"bond": "C-C", "radicals_formed": "C=CCC(C)(N)C(C=C)C(=O)c1[c]snn1 + [C]#N", "bond_dissociation_enthalpy_kcal_per_mol": 133.9}
{"bond": "C-H", "radicals_formed": "[CH]=CCC(C)(N)C(C=C)C(=O)c1nnsc1C#N + hydrogen atom, [H]", "bond_dissociation_enthalpy_kcal_per_mol": 111.7}
{"bond": "C-H", "radicals_formed": "[CH]=CC(C(=O)c1nnsc1C#N)C(C)(N)CC=C + hydrogen atom, [H]", "bond_dissociation_enthalpy_kcal_per_mol": 109.9}
{"bond": "C-H", "radicals_formed": "C=[C]CC(C)(N)C(C=C)C(=O)c1nnsc1C#N + hydrogen atom, [H]", "bond_dissociation_enthalpy_kcal_per_mol": 107.1}
{"bond": "C-H", "radicals_formed": "C=[C]C(C(=O)c1nnsc1C#N)C(C)(N)CC=C + hydrogen atom, [H]", "bond_dissociation_enthalpy_kcal_per_mol": 106.6}
{"bond": "C-H", "radicals_formed": "[CH2]C(N)(CC=C)C(C=C)C(=O)c1nnsc1C#N + hydrogen atom, [H]", "bond_dissociation_enthalpy_kcal_per_mol": 102.3}
{"bond": "C-C", "radicals_formed": "C=CCC(C)(N)C([C]=O)C=C + N#Cc1[c]nns1", "bond_dissociation_enthalpy_kcal_per_mol": 101.9}
{"bond": "N-H", "radicals_formed": "C=CCC(C)([NH])C(C=C)C(=O)c1nnsc1C#N + hydrogen atom, [H]", "bond_dissociation_enthalpy_kcal_per_mol": 100.9}
{"bond": "C-C", "radicals_formed": "vinyl radical, [CH]=C + [CH2]C(C)(N)C(C=C)C(=O)c1nnsc1C#N", "bond_dissociation_enthalpy_kcal_per_mol": 99.8}
{"bond": "C-C", "radicals_formed": "C=CCC(C)(N)[CH]C(=O)c1nnsc1C#N + vinyl radical, [CH]=C", "bond_dissociation_enthalpy_kcal_per_mol": 91.0}
{"bond": "C-H", "radicals_formed": "C=CCC(C)(N)[C](C=C)C(=O)c1nnsc1C#N + hydrogen atom, [H]", "bond_dissociation_enthalpy_kcal_per_mol": 86.0}
{"bond": "C-H", "radicals_formed": "C=C[CH]C(C)(N)C(C=C)C(=O)c1nnsc1C#N + hydrogen atom, [H]", "bond_dissociation_enthalpy_kcal_per_mol": 85.2}
{"bond": "C-N", "radicals_formed": "C=CC[C](C)C(C=C)C(=O)c1nnsc1C#N + amino radical, [NH2]", "bond_dissociation_enthalpy_kcal_per_mol": 84.1}
{"bond": "C-C", "radicals_formed": "C=CC[C](N)C(C=C)C(=O)c1nnsc1C#N + methyl radical, [CH3]", "bond_dissociation_enthalpy_kcal_per_mol": 80.7}
{"bond": "C-C", "radicals_formed": "C=C[CH]C(C)(N)CC=C + N#Cc1snnc1[C]=O", "bond_dissociation_enthalpy_kcal_per_mol": 76.4}
{"bond": "C-C", "radicals_formed": "allyl radical, [CH2]C=C + C=CC([C](C)N)C(=O)c1nnsc1C#N", "bond_dissociation_enthalpy_kcal_per_mol": 62.6}
{"bond": "C-C", "radicals_formed": "C=CC[C](C)N + C=C[CH]C(=O)c1nnsc1C#N", "bond_dissociation_enthalpy_kcal_per_mol": 60.0}

C=C(COC=CCCO)C1CC1:

{"bond": "C-H", "radicals_formed": "[CH]=C(COC=CCCO)C1CC1 + hydrogen atom, [H]", "bond_dissociation_enthalpy_kcal_per_mol": 112.2}
{"bond": "C-H", "radicals_formed": "C=C(COC=[C]CCO)C1CC1 + hydrogen atom, [H]", "bond_dissociation_enthalpy_kcal_per_mol": 110.5}
{"bond": "C-C", "radicals_formed": "C=[C]COC=CCCO + [CH]1CC1", "bond_dissociation_enthalpy_kcal_per_mol": 109.9}
{"bond": "C-H", "radicals_formed": "C=C(COC=CCCO)C1[CH]C1 + hydrogen atom, [H]", "bond_dissociation_enthalpy_kcal_per_mol": 109.5}
{"bond": "C-H", "radicals_formed": "C=C(CO[C]=CCCO)C1CC1 + hydrogen atom, [H]", "bond_dissociation_enthalpy_kcal_per_mol": 109.4}
{"bond": "O-H", "radicals_formed": "C=C(COC=CCC[O])C1CC1 + hydrogen atom, [H]", "bond_dissociation_enthalpy_kcal_per_mol": 106.5}
{"bond": "C-C", "radicals_formed": "[CH]=COCC(=C)C1CC1 + [CH2]CO", "bond_dissociation_enthalpy_kcal_per_mol": 103.4}
{"bond": "C-O", "radicals_formed": "C=C(C[O])C1CC1 + [CH]=CCCO", "bond_dissociation_enthalpy_kcal_per_mol": 101.0}
{"bond": "C-C", "radicals_formed": "C=[C]C1CC1 + [CH2]OC=CCCO", "bond_dissociation_enthalpy_kcal_per_mol": 96.3}
{"bond": "C-O", "radicals_formed": "[CH2]CC=COCC(=C)C1CC1 + hydroxyl radical, [OH]", "bond_dissociation_enthalpy_kcal_per_mol": 96.1}
{"bond": "C-H", "radicals_formed": "C=C(COC=CCCO)[C]1CC1 + hydrogen atom, [H]", "bond_dissociation_enthalpy_kcal_per_mol": 95.7}
{"bond": "C-H", "radicals_formed": "C=C(COC=CC[CH]O)C1CC1 + hydrogen atom, [H]", "bond_dissociation_enthalpy_kcal_per_mol": 94.1}
{"bond": "C-H", "radicals_formed": "C=C(COC=C[CH]CO)C1CC1 + hydrogen atom, [H]", "bond_dissociation_enthalpy_kcal_per_mol": 84.7}
{"bond": "C-H", "radicals_formed": "C=C([CH]OC=CCCO)C1CC1 + hydrogen atom, [H]", "bond_dissociation_enthalpy_kcal_per_mol": 84.2}
{"bond": "C-C", "radicals_formed": "[CH2]C=COCC(=C)C1CC1 + [CH2]O", "bond_dissociation_enthalpy_kcal_per_mol": 72.2}
{"bond": "C-O", "radicals_formed": "[CH2]C(=C)C1CC1 + [O]C=CCCO", "bond_dissociation_enthalpy_kcal_per_mol": 49.3}

CS(=O)(=O)C1CCCCC1S:

{"bond": "C-H", "radicals_formed": "[CH2]S(=O)(=O)C1CCCCC1S + hydrogen atom, [H]", "bond_dissociation_enthalpy_kcal_per_mol": 103.6}
{"bond": "C-H", "radicals_formed": "CS(=O)(=O)C1CCC[CH]C1S + hydrogen atom, [H]", "bond_dissociation_enthalpy_kcal_per_mol": 99.7}
{"bond": "C-H", "radicals_formed": "CS(=O)(=O)C1C[CH]CCC1S + hydrogen atom, [H]", "bond_dissociation_enthalpy_kcal_per_mol": 99.7}
{"bond": "C-H", "radicals_formed": "CS(=O)(=O)C1CC[CH]CC1S + hydrogen atom, [H]", "bond_dissociation_enthalpy_kcal_per_mol": 99.4}
{"bond": "C-H", "radicals_formed": "CS(=O)(=O)C1[CH]CCCC1S + hydrogen atom, [H]", "bond_dissociation_enthalpy_kcal_per_mol": 98.6}
{"bond": "C-H", "radicals_formed": "CS(=O)(=O)[C]1CCCCC1S + hydrogen atom, [H]", "bond_dissociation_enthalpy_kcal_per_mol": 95.0}
{"bond": "C-H", "radicals_formed": "CS(=O)(=O)C1CCCC[C]1S + hydrogen atom, [H]", "bond_dissociation_enthalpy_kcal_per_mol": 91.1}
{"bond": "S-H", "radicals_formed": "CS(=O)(=O)C1CCCCC1[S] + hydrogen atom, [H]", "bond_dissociation_enthalpy_kcal_per_mol": 87.7}
{"bond": "C-S", "radicals_formed": "CS(=O)(=O)C1[CH]CCCC1 + sulfanyl radical, [SH]", "bond_dissociation_enthalpy_kcal_per_mol": 73.9}
{"bond": "C-S", "radicals_formed": "C[S](=O)=O + SC1[CH]CCCC1", "bond_dissociation_enthalpy_kcal_per_mol": 70.3}
{"bond": "C-S", "radicals_formed": "methyl radical, [CH3] + O=[S](=O)C1CCCCC1S", "bond_dissociation_enthalpy_kcal_per_mol": 69.8}

CC(=O)OC1CCC(C2CC2)CC1S:

{"bond": "C-H", "radicals_formed": "CC(=O)OC1CCC(C2[CH]C2)CC1S + hydrogen atom, [H]", "bond_dissociation_enthalpy_kcal_per_mol": 108.9}
{"bond": "C-H", "radicals_formed": "CC(=O)OC1CCC([C]2CC2)CC1S + hydrogen atom, [H]", "bond_dissociation_enthalpy_kcal_per_mol": 106.8}
{"bond": "C-H", "radicals_formed": "CC(=O)OC1[CH]CC(C2CC2)CC1S + hydrogen atom, [H]", "bond_dissociation_enthalpy_kcal_per_mol": 100.6}
{"bond": "C-O", "radicals_formed": "acetyl radical, C[C]=O + [O]C1CCC(C2CC2)CC1S", "bond_dissociation_enthalpy_kcal_per_mol": 100.2}
{"bond": "C-H", "radicals_formed": "CC(=O)OC1C[CH]C(C2CC2)CC1S + hydrogen atom, [H]", "bond_dissociation_enthalpy_kcal_per_mol": 99.6}
{"bond": "C-H", "radicals_formed": "CC(=O)OC1CCC(C2CC2)[CH]C1S + hydrogen atom, [H]", "bond_dissociation_enthalpy_kcal_per_mol": 99.4}
{"bond": "C-H", "radicals_formed": "[CH2]C(=O)OC1CCC(C2CC2)CC1S + hydrogen atom, [H]", "bond_dissociation_enthalpy_kcal_per_mol": 99.0}
{"bond": "C-C", "radicals_formed": "CC(=O)OC1CC[CH]CC1S + [CH]1CC1", "bond_dissociation_enthalpy_kcal_per_mol": 98.9}
{"bond": "C-H", "radicals_formed": "CC(=O)O[C]1CCC(C2CC2)CC1S + hydrogen atom, [H]", "bond_dissociation_enthalpy_kcal_per_mol": 98.4}
{"bond": "C-H", "radicals_formed": "CC(=O)OC1CC[C](C2CC2)CC1S + hydrogen atom, [H]", "bond_dissociation_enthalpy_kcal_per_mol": 96.4}
{"bond": "C-C", "radicals_formed": "methyl radical, [CH3] + O=[C]OC1CCC(C2CC2)CC1S", "bond_dissociation_enthalpy_kcal_per_mol": 94.7}
{"bond": "C-H", "radicals_formed": "CC(=O)OC1CCC(C2CC2)C[C]1S + hydrogen atom, [H]", "bond_dissociation_enthalpy_kcal_per_mol": 93.5}
{"bond": "C-O", "radicals_formed": "CC([O])=O + SC1[CH]CCC(C2CC2)C1", "bond_dissociation_enthalpy_kcal_per_mol": 89.8}
{"bond": "S-H", "radicals_formed": "CC(=O)OC1CCC(C2CC2)CC1[S] + hydrogen atom, [H]", "bond_dissociation_enthalpy_kcal_per_mol": 87.6}
{"bond": "C-S", "radicals_formed": "CC(=O)OC1[CH]CC(C2CC2)CC1 + sulfanyl radical, [SH]", "bond_dissociation_enthalpy_kcal_per_mol": 75.4}

OB(O)C1CCC2CCC21:

{"bond": "B-O", "radicals_formed": "hydroxyl radical, [OH] + O[B]C1CCC2CCC12", "bond_dissociation_enthalpy_kcal_per_mol": 148.9}
{"bond": "O-H", "radicals_formed": "[O]B(O)C1CCC2CCC21 + hydrogen atom, [H]", "bond_dissociation_enthalpy_kcal_per_mol": 112.9}
{"bond": "C-H", "radicals_formed": "OB(O)C1CCC2CC[C]21 + hydrogen atom, [H]", "bond_dissociation_enthalpy_kcal_per_mol": 102.5}
{"bond": "C-H", "radicals_formed": "OB(O)C1CC[C]2CCC21 + hydrogen atom, [H]", "bond_dissociation_enthalpy_kcal_per_mol": 102.0}
{"bond": "C-B", "radicals_formed": "O[B]O + [CH]1CCC2CCC12", "bond_dissociation_enthalpy_kcal_per_mol": 99.3}
{"bond": "C-H", "radicals_formed": "OB(O)C1CCC2[CH]CC21 + hydrogen atom, [H]", "bond_dissociation_enthalpy_kcal_per_mol": 98.8}
{"bond": "C-H", "radicals_formed": "OB(O)C1CCC2C[CH]C21 + hydrogen atom, [H]", "bond_dissociation_enthalpy_kcal_per_mol": 98.7}
{"bond": "C-H", "radicals_formed": "OB(O)C1[CH]CC2CCC21 + hydrogen atom, [H]", "bond_dissociation_enthalpy_kcal_per_mol": 98.1}
{"bond": "C-H", "radicals_formed": "OB(O)C1C[CH]C2CCC21 + hydrogen atom, [H]", "bond_dissociation_enthalpy_kcal_per_mol": 97.8}
{"bond": "C-H", "radicals_formed": "OB(O)[C]1CCC2CCC12 + hydrogen atom, [H]", "bond_dissociation_enthalpy_kcal_per_mol": 89.8}

COC(=O)C1CCC(C(C)C)C1:

{"bond": "C-H", "radicals_formed": "[CH2]C(C)C1CCC(C(=O)OC)C1 + hydrogen atom, [H]", "bond_dissociation_enthalpy_kcal_per_mol": 101.9}
{"bond": "C-O", "radicals_formed": "methoxy radical, C[O] + CC(C)C1CCC([C]=O)C1", "bond_dissociation_enthalpy_kcal_per_mol": 100.0}
{"bond": "C-H", "radicals_formed": "[CH2]OC(=O)C1CCC(C(C)C)C1 + hydrogen atom, [H]", "bond_dissociation_enthalpy_kcal_per_mol": 99.2}
{"bond": "C-H", "radicals_formed": "COC(=O)C1CCC([C](C)C)C1 + hydrogen atom, [H]", "bond_dissociation_enthalpy_kcal_per_mol": 97.6}
{"bond": "C-H", "radicals_formed": "COC(=O)C1C[CH]C(C(C)C)C1 + hydrogen atom, [H]", "bond_dissociation_enthalpy_kcal_per_mol": 97.4}
{"bond": "C-H", "radicals_formed": "COC(=O)C1[CH]C(C(C)C)CC1 + hydrogen atom, [H]", "bond_dissociation_enthalpy_kcal_per_mol": 96.9}
{"bond": "C-H", "radicals_formed": "COC(=O)C1[CH]CC(C(C)C)C1 + hydrogen atom, [H]", "bond_dissociation_enthalpy_kcal_per_mol": 96.5}
{"bond": "C-H", "radicals_formed": "COC(=O)C1CC[C](C(C)C)C1 + hydrogen atom, [H]", "bond_dissociation_enthalpy_kcal_per_mol": 95.7}
{"bond": "C-C", "radicals_formed": "CO[C]=O + CC(C)C1C[CH]CC1", "bond_dissociation_enthalpy_kcal_per_mol": 90.5}
{"bond": "C-H", "radicals_formed": "COC(=O)[C]1CCC(C(C)C)C1 + hydrogen atom, [H]", "bond_dissociation_enthalpy_kcal_per_mol": 88.5}
{"bond": "C-C", "radicals_formed": "C[CH]C1CCC(C(=O)OC)C1 + methyl radical, [CH3]", "bond_dissociation_enthalpy_kcal_per_mol": 88.3}
{"bond": "C-O", "radicals_formed": "methyl radical, [CH3] + CC(C)C1CCC(C([O])=O)C1", "bond_dissociation_enthalpy_kcal_per_mol": 86.9}
{"bond": "C-C", "radicals_formed": "COC(=O)C1C[CH]CC1 + isopropyl radical, C[CH]C", "bond_dissociation_enthalpy_kcal_per_mol": 84.7}